A molecule relaxed and distorted: calculated positions (bohr); atoms in the order of the SMILES, hydrogens last

O=[N+]([O-])c1cccnc1OS(=O)(=O)O:

0.0076 hartree higher:
{"atoms": ["O", "N", "O", "C", "C", "C", "C", "N", "C", "O", "S", "O", "O", "O", "H", "H", "H", "H"],
 "positions": [[-3.855, 3.502, -3.847], [-1.748, 3.316, -2.921], [0.158, 4.37, -3.66], [-1.538, 1.728, -0.669], [-3.528, 1.687, 1.017], [-3.317, 0.223, 3.184], [-1.126, -1.161, 3.531], [0.783, -1.15, 1.875], [0.595, 0.251, -0.186], [2.533, 0.243, -1.869], [4.151, -2.36, -2.226], [2.373, -4.311, -2.637], [6.042, -1.733, -3.973], [5.526, -2.628, 0.296], [-5.194, 2.789, 0.6], [-4.818, 0.151, 4.558], [-0.865, -2.335, 5.181], [3.964, -2.581, 1.628]]}

Relaxed:
{"atoms": ["O", "N", "O", "C", "C", "C", "C", "N", "C", "O", "S", "O", "O", "O", "H", "H", "H", "H"],
 "positions": [[-3.855, 3.502, -3.847], [-1.748, 3.316, -2.921], [0.158, 4.37, -3.66], [-1.538, 1.728, -0.669], [-3.528, 1.687, 1.017], [-3.317, 0.223, 3.184], [-1.126, -1.161, 3.531], [0.783, -1.15, 1.875], [0.595, 0.251, -0.186], [2.533, 0.243, -1.869], [4.151, -2.36, -2.226], [2.373, -4.311, -2.637], [6.042, -1.733, -3.973], [5.385, -2.625, 0.416], [-5.194, 2.789, 0.6], [-4.818, 0.151, 4.558], [-0.865, -2.335, 5.181], [3.964, -2.581, 1.628]]}